## Conformers, calculated (gas phase, atoms numbered as in the SMILES, hydrogens last, ±0.1 kcal/mol)

### CN(CO)C(=O)CC(=O)O

{"conformer": "1", "shape": "C1-N2-C3-O4 64°; N2-C3-O4-H16 70°; C1-N2-C5-O6 5°; N2-C5-C7-C8 84°; C5-C7-C8-O9 -34°; hydrogen bond O4-H···O9 1.97 Å", "delta_e_kcal_per_mol": 0.00}
{"conformer": "2", "shape": "C1-N2-C3-O4 -92°; N2-C3-O4-H16 -73°; C1-N2-C5-O6 165°; N2-C5-C7-C8 -166°; C5-C7-C8-O9 168°; hydrogen bond O10-H···O6 1.66 Å", "delta_e_kcal_per_mol": 0.41}
{"conformer": "3", "shape": "C1-N2-C3-O4 -91°; N2-C3-O4-H16 -70°; C1-N2-C5-O6 161°; N2-C5-C7-C8 -63°; C5-C7-C8-O9 112°; hydrogen bond O4-H···O6 2.27 Å", "delta_e_kcal_per_mol": 2.21}

### O=C(Cc1nnns1)[C@@H]1CO[C@@H]2CCS[C@@H]2C1

{"conformer": "1", "shape": "O1-C2-C3-C4 26°; C2-C3-C4-N5 162°; O1-C2-C9-C10 -11°; C2 on C9 axial; C13 on C12 equatorial; S15 on C16 axial", "delta_e_kcal_per_mol": 0.00}
{"conformer": "2", "shape": "O1-C2-C3-C4 -14°; C2-C3-C4-N5 125°; O1-C2-C9-C10 -179°; C2 on C9 axial; C13 on C12 equatorial; S15 on C16 axial", "delta_e_kcal_per_mol": 0.01}
{"conformer": "3", "shape": "O1-C2-C3-C4 81°; C2-C3-C4-N5 91°; O1-C2-C9-C10 -174°; C2 on C9 axial; C13 on C12 equatorial; S15 on C16 axial", "delta_e_kcal_per_mol": 1.08}
{"conformer": "4", "shape": "O1-C2-C3-C4 -82°; C2-C3-C4-N5 -90°; O1-C2-C9-C10 -12°; C2 on C9 axial; C13 on C12 equatorial; S15 on C16 axial", "delta_e_kcal_per_mol": 1.70}
{"conformer": "5", "shape": "O1-C2-C3-C4 22°; C2-C3-C4-N5 158°; O1-C2-C9-C10 -118°", "delta_e_kcal_per_mol": 4.85}

### O=C(Cc1nnns1)[C@@H]1CO[C@H]2CCS[C@@H]2C1

{"conformer": "1", "shape": "O1-C2-C3-C4 13°; C2-C3-C4-N5 166°; O1-C2-C9-C10 28°; C2 on C9 equatorial; C13 on C12 equatorial; S15 on C16 equatorial", "delta_e_kcal_per_mol": 0.00}
{"conformer": "2", "shape": "O1-C2-C3-C4 17°; C2-C3-C4-N5 163°; O1-C2-C9-C10 27°; C2 on C9 equatorial; C13 on C12 equatorial; S15 on C16 equatorial", "delta_e_kcal_per_mol": 0.01}
{"conformer": "3", "shape": "O1-C2-C3-C4 -9°; C2-C3-C4-N5 -169°; O1-C2-C9-C10 84°; C2 on C9 equatorial; C13 on C12 equatorial; S15 on C16 equatorial", "delta_e_kcal_per_mol": 0.28}
{"conformer": "4", "shape": "O1-C2-C3-C4 -13°; C2-C3-C4-N5 -163°; O1-C2-C9-C10 90°; C2 on C9 equatorial; C13 on C12 equatorial; S15 on C16 equatorial", "delta_e_kcal_per_mol": 0.32}

### C#C[C@@H]1COC(=O)[C@@H]1C(F)F

{"conformer": "1", "shape": "C6-C8-C9-F10 -170°", "delta_e_kcal_per_mol": 0.00}
{"conformer": "2", "shape": "C6-C8-C9-F10 172°", "delta_e_kcal_per_mol": 0.12}
{"conformer": "3", "shape": "C6-C8-C9-F10 -61°", "delta_e_kcal_per_mol": 1.50}
{"conformer": "4", "shape": "C6-C8-C9-F10 48°", "delta_e_kcal_per_mol": 2.30}
{"conformer": "5", "shape": "C6-C8-C9-F10 79°", "delta_e_kcal_per_mol": 3.34}

### C#C[C@@H]1COC(=O)[C@H]1C(F)F

{"conformer": "1", "shape": "C6-C8-C9-F10 66°", "delta_e_kcal_per_mol": 0.00}
{"conformer": "2", "shape": "C6-C8-C9-F10 64°", "delta_e_kcal_per_mol": 0.44}
{"conformer": "3", "shape": "C6-C8-C9-F10 163°", "delta_e_kcal_per_mol": 2.24}
{"conformer": "4", "shape": "C6-C8-C9-F10 -62°", "delta_e_kcal_per_mol": 3.16}
{"conformer": "5", "shape": "C6-C8-C9-F10 175°", "delta_e_kcal_per_mol": 3.65}

### COc1ccccc1OC(F)(F)F

{"conformer": "1", "shape": "C1-O2-C3-C4 -1°; C7-C8-O9-C10 85°; C8-O9-C10-F11 175°", "delta_e_kcal_per_mol": 0.00}
{"conformer": "2", "shape": "C1-O2-C3-C4 0°; C7-C8-O9-C10 -1°; C8-O9-C10-F11 -180°", "delta_e_kcal_per_mol": 1.18}
{"conformer": "3", "shape": "C1-O2-C3-C4 -2°; C7-C8-O9-C10 113°; C8-O9-C10-F11 -6°", "delta_e_kcal_per_mol": 1.63}
{"conformer": "4", "shape": "C1-O2-C3-C4 108°; C7-C8-O9-C10 84°; C8-O9-C10-F11 174°", "delta_e_kcal_per_mol": 2.10}
{"conformer": "5", "shape": "C1-O2-C3-C4 105°; C7-C8-O9-C10 5°; C8-O9-C10-F11 58°", "delta_e_kcal_per_mol": 3.04}